Conformers, computed (isolated molecules, atoms numbered as in the SMILES, hydrogens last, ±0.4 kJ/mol):

**C[C@H]1CC[C@H](/N=C\[C@@H]2CCc3ncnnc3C2)CC1**

{"conformer": "1", "shape": "C4-C5-N6-C7 125°; N6-C7-C8-C9 -80°; C1 on C2 equatorial; N6 on C5 equatorial", "energy_above_the_lowest_kj_per_mol": 0.00}
{"conformer": "2", "shape": "C4-C5-N6-C7 127°; N6-C7-C8-C9 125°; C1 on C2 equatorial; N6 on C5 equatorial", "energy_above_the_lowest_kj_per_mol": 9.84}
{"conformer": "3", "shape": "C4-C5-N6-C7 109°; N6-C7-C8-C9 102°; C1 on C2 equatorial; N6 on C5 equatorial", "energy_above_the_lowest_kj_per_mol": 10.47}
{"conformer": "4", "shape": "C4-C5-N6-C7 162°; N6-C7-C8-C9 -51°; C1 on C2 equatorial; N6 on C5 equatorial", "energy_above_the_lowest_kj_per_mol": 15.80}
{"conformer": "5", "shape": "C4-C5-N6-C7 120°; N6-C7-C8-C9 58°; C1 on C2 equatorial; N6 on C5 equatorial", "energy_above_the_lowest_kj_per_mol": 16.79}

**CC[C@@H]1[C@@H]2[C@H](B(O)O)[C@H]12**

{"conformer": "1", "shape": "C1-C2-C3-C4 -73°; C4-C5-B6-O7 39°; C5-B6-O7-H18 -5°; C5-B6-O8-H19 -176°", "energy_above_the_lowest_kj_per_mol": 0.00}
{"conformer": "2", "shape": "C1-C2-C3-C4 -72°; C4-C5-B6-O7 48°; C5-B6-O7-H18 -5°; C5-B6-O8-H19 5°", "energy_above_the_lowest_kj_per_mol": 3.15}
{"conformer": "3", "shape": "C1-C2-C3-C4 -69°; C4-C5-B6-O7 45°; C5-B6-O7-H18 177°; C5-B6-O8-H19 -176°", "energy_above_the_lowest_kj_per_mol": 18.21}